Effects of one substituent (computed, gas phase, 298.15 K, machine-learned potential, ±0.5 kcal/mol)

Bond dissociation enthalpy:

substituent	molecule	product	bond dissociation enthalpy (kcal/mol)
cyclopropyl	COc1cccc(C2CC2)c1	COc1c[c]cc(C2CC2)c1 + [H]	112.2
H	anisole, COc1ccccc1	COc1c[c]ccc1 + [H]	112.4
aminomethyl	COc1cccc(CN)c1	COc1c[c]cc(CN)c1 + [H]	112.5
chloro	COc1cccc(Cl)c1	COc1c[c]cc(Cl)c1 + [H]	112.8
acetyl	COc1cccc(C(C)=O)c1	COc1c[c]cc(C(C)=O)c1 + [H]	112.8

substituent,molecule,product,bond dissociation enthalpy (kcal/mol)
methylthio,CSC1CCN(S)C(=O)C1,CSC1[CH]C(=O)N(S)CC1 + [H],92.8
isopropyl,CC(C)C1CCN(S)C(=O)C1,CC(C)C1[CH]C(=O)N(S)CC1 + [H],93.3
methyl,CC1CCN(S)C(=O)C1,CC1[CH]C(=O)N(S)CC1 + [H],93.8
nitro,O=C1CC([N+](=O)[O-])CCN1S,O=C1[CH]C([N+](=O)[O-])CCN1S + [H],94.9
methoxy,COC1CCN(S)C(=O)C1,COC1[CH]C(=O)N(S)CC1 + [H],95.0

Deprotonation enthalpy:

substituent,molecule,product,deprotonation enthalpy (kcal/mol)
chloro,CS(=O)(=O)COc1cccc(Cl)c1,CS(=O)(=O)[CH-]Oc1cccc(Cl)c1,355.7
acetamido,CC(=O)Nc1cccc(OCS(C)(=O)=O)c1,CC(=O)Nc1cccc(O[CH-]S(C)(=O)=O)c1,355.9
fluoro,CS(=O)(=O)COc1cccc(F)c1,CS(=O)(=O)[CH-]Oc1cccc(F)c1,356.6
tert-butyl,CC(C)(C)c1cccc(OCS(C)(=O)=O)c1,CC(C)(C)c1cccc(O[CH-]S(C)(=O)=O)c1,359.4
ethyl,CCc1cccc(OCS(C)(=O)=O)c1,CCc1cccc(O[CH-]S(C)(=O)=O)c1,359.8